Enthalpies of isomers, calculated (isolated molecules, 298.15 K, ±0.8 kJ/mol):

**C8H11FO**

{"isomer": "F[C@@H]1CCC=C[C@@H]1[C@@H]1CO1", "enthalpy_above_the_lowest_of_these_kj_per_mol": 4}
{"isomer": "F[C@@H]1CCC=C[C@@H]1[C@H]1CO1", "enthalpy_above_the_lowest_of_these_kj_per_mol": 2}
{"isomer": "F[C@@H]1CCC=C[C@H]1[C@@H]1CO1", "enthalpy_above_the_lowest_of_these_kj_per_mol": 1}
{"isomer": "F[C@@H]1CCC=C[C@H]1[C@H]1CO1", "enthalpy_above_the_lowest_of_these_kj_per_mol": 0}

**C5H11NS**

{"isomer": "CS/C=C\\N(C)C", "enthalpy_above_the_lowest_of_these_kj_per_mol": 15}
{"isomer": "CS/C=C/N(C)C", "enthalpy_above_the_lowest_of_these_kj_per_mol": 0}

**C8H15NO4S**

{"isomer": "NS(=O)(=O)[C@@H](O)C1C[C@H]2COC[C@@H]2C1", "enthalpy_above_the_lowest_of_these_kj_per_mol": 48}
{"isomer": "NS(=O)(=O)[C@@H](O)C1C[C@@H]2COC[C@H]2C1", "enthalpy_above_the_lowest_of_these_kj_per_mol": 47}
{"isomer": "NS(=O)(=O)[C@@H](O)[C@@H]1C[C@H]2COC[C@H]2C1", "enthalpy_above_the_lowest_of_these_kj_per_mol": 0}
{"isomer": "NS(=O)(=O)[C@@H](O)[C@H]1C[C@H]2COC[C@H]2C1", "enthalpy_above_the_lowest_of_these_kj_per_mol": 0}